Geometry of CC[C@@]12CSCN[C@H]1SCN2C(C)C, C10H20N2S2, computed (isolated molecules, Å, at the energy minimum)

34
CC[C@@]12CSCN[C@H]1SCN2C(C)C C10H20N2S2
C 2.4465 -1.3552 -0.8685
C 1.5080 -1.3828 0.3283
C 0.2024 -0.6040 0.0922
C -0.6031 -1.2047 -1.0616
S -1.0031 -2.9450 -0.7348
C -1.7440 -2.7391 0.9046
N -0.8604 -2.0290 1.8205
C -0.7089 -0.6630 1.3460
S 0.0232 0.4790 2.5372
C 0.9646 1.3369 1.1788
N 0.5464 0.8112 -0.0974
C -0.3124 1.6917 -0.9011
C -1.6164 2.1488 -0.2443
C 0.4988 2.8981 -1.3615
H 3.4020 -1.8085 -0.6080
H 2.6298 -0.3331 -1.1984
H 2.0421 -1.9197 -1.7093
H 1.2609 -2.4061 0.5924
H 2.0033 -0.9614 1.2029
H -1.5349 -0.6588 -1.2077
H -0.0478 -1.1926 -1.9985
H -1.9219 -3.7474 1.2729
H -2.7086 -2.2303 0.7787
H -1.2656 -2.0397 2.7484
H -1.6892 -0.2575 1.0629
H 0.7768 2.4041 1.2474
H 2.0206 1.1503 1.3614
H -0.5581 1.1230 -1.7975
H -2.3049 1.3221 -0.0791
H -2.1170 2.8750 -0.8851
H -1.4261 2.6239 0.7185
H 0.7348 3.5649 -0.5317
H -0.0702 3.4741 -2.0906
H 1.4324 2.5748 -1.8179

Rotational constants (GHz): 0.751, 0.466, 0.420